# Computed electron affinities of radicals (isolated molecules, 298.15 K, ±0.5 kcal/mol)

radical: anion | electron affinity (kcal/mol)
- O=C[CH]CC(=O)CO: O=C[CH-]CC(=O)CO | 58.5
- O=CC[CH]C(=O)CO: O=CC[CH-]C(=O)CO | 58.7
- O=CCCC(=O)[CH]O: O=CCCC(=O)[CH-]O | 39.5
- [O]CC(=O)CCC=O: O=CCCC(=O)C[O-] | 57.4
- [CH2]C(=O)Oc1cc(Br)nc(SC)c1: [CH2-]C(=O)Oc1cc(Br)nc(SC)c1 | 62.1